## Electron affinities of radicals, calculated (isolated molecules, 298.15 K, ±2 kJ/mol)

radical: anion, electron affinity (kJ/mol)
CC(C)C1NC(=O)C1[CH]C#N: CC(C)C1NC(=O)C1[CH-]C#N, 179
CC(=O)[C]1CCN(Br)C1: CC(=O)[C-]1CCN(Br)C1, 183
[CH2]C(=O)ON1CCOC(C(F)(F)F)C1: [CH2-]C(=O)ON1CCOC(C(F)(F)F)C1, 205
O=C([CH]Cc1ccccc1)Oc1ccccc1: O=C([CH-]Cc1ccccc1)Oc1ccccc1, 212
CC(C)C1NC(=O)[C]1CC#N: CC(C)C1NC(=O)[C-]1CC#N, 214
[CH2]C(=O)C1CCN(Br)C1: [CH2-]C(=O)C1CCN(Br)C1, 218
N#CN1CCC(c2ccccc2)[CH]C1=O: N#CN1CCC(c2ccccc2)[CH-]C1=O, 232
[O]C1C=CC(c2ccc(F)cc2)C=C1: [O-]C1C=CC(c2ccc(F)cc2)C=C1, 232
CC(C)C1[N]C(=O)C1CC#N: CC(C)C1[N-]C(=O)C1CC#N, 319
N#CC1=NC=C(NC(=O)C23CCCCC2NCCC3)[N]1: N#Cc1ncc(NC(=O)C23CCCCC2NCCC3)[n-]1, 323
N#Cc1ncc([N]C(=O)C23CCCCC2NCCC3)[nH]1: N#Cc1ncc([N-]C(=O)C23CCCCC2NCCC3)[nH]1, 345
CSc1cc2ccc(C([O])=O)cc2o1: CSc1cc2ccc(C(=O)[O-])cc2o1, 356